## Computed conformers (isolated molecules, atoms numbered as in the SMILES, hydrogens last, ±0.004 eV)

### O=[N+]([O-])c1cc(S(=O)(=O)c2ccco2)ncn1

conformer	shape	ΔE (eV)
1	O1-N2-C4-C5 179°; C5-C6-S7-O8 -119°; C6-S7-C10-C11 107°	0.000
2	O1-N2-C4-C5 -3°; C5-C6-S7-O8 112°; C6-S7-C10-C11 97°	0.031

### O=[N+]([O-])c1cc2[nH]cnc2c(NCOCc2cn[nH]c2)c1[N+](=O)[O-]

conformer	shape	ΔE (eV)
1	O1-N2-C4-C5 -124°; C10-C11-N12-C13 -22°; C11-N12-C13-O14 -57°; N12-C13-O14-C15 -58°; C13-O14-C15-C16 93°; hydrogen bond N12-H···O23 1.85 Å	0.000
2	O1-N2-C4-C5 138°; C10-C11-N12-C13 140°; C11-N12-C13-O14 -100°; N12-C13-O14-C15 97°; C13-O14-C15-C16 -67°	0.105
3	O1-N2-C4-C5 45°; C10-C11-N12-C13 16°; C11-N12-C13-O14 66°; N12-C13-O14-C15 -165°; C13-O14-C15-C16 -66°; hydrogen bond N12-H···O24 1.92 Å	0.191
4	O1-N2-C4-C5 -131°; C10-C11-N12-C13 16°; C11-N12-C13-O14 66°; N12-C13-O14-C15 -164°; C13-O14-C15-C16 -66°; hydrogen bond N12-H···O24 1.92 Å	0.194
5	O1-N2-C4-C5 -132°; C10-C11-N12-C13 12°; C11-N12-C13-O14 99°; N12-C13-O14-C15 -72°; C13-O14-C15-C16 -178°; hydrogen bond N12-H···O24 1.90 Å	0.208

### O=[N+]([O-])c1cc2c(F)c(/C=C/c3ccccc3)cnc2cn1

conformer	shape	ΔE (eV)
1	O1-N2-C4-C5 -1°; C7-C9-C10-C11 180°; C10-C11-C12-C13 -180°	0.000
2	O1-N2-C4-C5 1°; C7-C9-C10-C11 0°; C10-C11-C12-C13 176°	0.015

### O=[N+]([O-])c1cc2c(F)c(/C=C\c3ccccc3)cnc2cn1

conformer	shape	ΔE (eV)
1	O1-N2-C4-C5 178°; C7-C9-C10-C11 144°; C10-C11-C12-C13 141°	0.000
2	O1-N2-C4-C5 -179°; C7-C9-C10-C11 143°; C10-C11-C12-C13 141°	0.000
3	O1-N2-C4-C5 -179°; C7-C9-C10-C11 -48°; C10-C11-C12-C13 -41°	0.041